## Tautomers, computed (gas phase, 298.15 K, ±0.02 eV)

tautomer A: tautomer B; ΔH (A to B) (eV); ΔG (A to B) (eV)
C#CCS(=O)(=O)NCC(=O)O: C#CCS(=O)(=O)NC=C(O)O; 0.831; 0.837
NC(=O)CNc1cccc(C(F)(F)F)c1: N=C(O)CNc1cccc(C(F)(F)F)c1; 0.526; 0.533
NC(=O)CNc1cccc(C(F)(F)F)c1: NC(O)=CNc1cccc(C(F)(F)F)c1; 0.880; 0.879
NC(=O)CNc1cccc(C(F)(F)F)c1: NC(O)C=Nc1cccc(C(F)(F)F)c1; 0.956; 0.948
CC1CCC(CCO)C1=O: CC1CCC(CCO)=C1O; 0.403; 0.406
CC1CCC(CCO)C1=O: CC1=C(O)C(CCO)CC1; 0.406; 0.392